Calculated enthalpies of homolysis (isolated molecules, 298.15 K, some bonds left out, machine-learned potential, ±0.02 eV)

NCOC(=O)C(O)F:

bond: radicals formed | enthalpy of homolysis (eV)
- O-H: NCOC(=O)C([O])F + [H] (hydrogen atom) | 4.704
- N-H: [NH]COC(=O)C(O)F + [H] (hydrogen atom) | 4.524
- C-F: NCOC(=O)[CH]O + [F] (fluorine atom) | 4.455
- C-O: NC[O] + O=[C]C(O)F | 4.418
- C-O: NCOC(=O)[CH]F + [OH] (hydroxyl radical) | 4.251
- C-H: N[CH]OC(=O)C(O)F + [H] (hydrogen atom) | 4.225
- C-N: [NH2] (amino radical) + [CH2]OC(=O)C(O)F | 3.988
- C-H: NCOC(=O)[C](O)F + [H] (hydrogen atom) | 3.971
- C-C: NCO[C]=O + O[CH]F | 3.885

CNC(=O)C[SiH3]:

- N-H: C[N]C(=O)C[SiH3] + [H] (hydrogen atom) | 4.624
- C-N: C[NH] + O=[C]C[SiH3] | 4.153
- C-H: CNC(=O)[CH][SiH3] + [H] (hydrogen atom) | 4.143
- C-N: [CH3] (methyl radical) + [NH]C(=O)C[SiH3] | 4.079
- C-H: [CH2]NC(=O)C[SiH3] + [H] (hydrogen atom) | 4.077
- Si-H: CNC(=O)C[SiH2] + [H] (hydrogen atom) | 4.015
- C-C: CN[C]=O + [CH2][SiH3] | 3.741
- C-Si: [CH2]C(=O)NC + [SiH3] | 3.638

CC(=O)CCCOC=O:

- C-H: CC(=O)C[CH]COC=O + [H] (hydrogen atom) | 4.359
- C-O: CC(=O)CCC[O] + [CH]=O (formyl radical) | 4.348
- C-H: CC(=O)CC[CH]OC=O + [H] (hydrogen atom) | 4.333
- C-H: CC(=O)CCCO[C]=O + [H] (hydrogen atom) | 4.288
- C-H: [CH2]C(=O)CCCOC=O + [H] (hydrogen atom) | 4.226
- C-H: CC(=O)[CH]CCOC=O + [H] (hydrogen atom) | 4.070
- C-O: [CH2]CCC(C)=O + [O]C=O | 4.063
- C-C: [CH2]CC(C)=O + [CH2]OC=O | 3.957
- C-C: [CH2]C(C)=O + [CH2]COC=O | 3.753
- C-C: [CH3] (methyl radical) + O=[C]CCCOC=O | 3.734
- C-C: C[C]=O (acetyl radical) + [CH2]CCOC=O | 3.705

CC1CC(CO)CO1:

- O-H: CC1CC(C[O])CO1 + [H] (hydrogen atom) | 4.582
- C-H: [CH2]C1CC(CO)CO1 + [H] (hydrogen atom) | 4.477
- C-H: CC1[CH]C(CO)CO1 + [H] (hydrogen atom) | 4.296
- C-H: CC1C[C](CO)CO1 + [H] (hydrogen atom) | 4.273
- C-O: [CH2]C1COC(C)C1 + [OH] (hydroxyl radical) | 4.137
- C-H: CC1CC([CH]O)CO1 + [H] (hydrogen atom) | 4.078
- C-H: C[C]1CC(CO)CO1 + [H] (hydrogen atom) | 4.061
- C-H: CC1CC(CO)[CH]O1 + [H] (hydrogen atom) | 4.057
- C-C: [CH3] (methyl radical) + OCC1C[CH]OC1 | 3.780
- C-C: CC1C[CH]CO1 + [CH2]O | 3.720

NCC1CCCCC1F:

- C-F: NCC1[CH]CCCC1 + [F] (fluorine atom) | 5.008
- C-H: NCC1CCC[CH]C1F + [H] (hydrogen atom) | 4.335
- C-H: NCC1CC[CH]CC1F + [H] (hydrogen atom) | 4.301
- C-H: NCC1C[CH]CCC1F + [H] (hydrogen atom) | 4.293
- C-H: NCC1[CH]CCCC1F + [H] (hydrogen atom) | 4.289
- N-H: [NH]CC1CCCCC1F + [H] (hydrogen atom) | 4.286
- C-H: NCC1CCCC[C]1F + [H] (hydrogen atom) | 4.275
- C-H: NC[C]1CCCCC1F + [H] (hydrogen atom) | 4.260
- C-H: N[CH]C1CCCCC1F + [H] (hydrogen atom) | 4.019
- C-N: [NH2] (amino radical) + [CH2]C1CCCCC1F | 3.712
- C-C: [CH2]N + FC1[CH]CCCC1 | 3.576

N=C(N)CCC(=O)O:

- O-H: N=C(N)CCC([O])=O + [H] (hydrogen atom) | 4.830
- C-O: N=C(N)CC[C]=O + [OH] (hydroxyl radical) | 4.819
- N-H: [NH]C(=N)CCC(=O)O + [H] (hydrogen atom) | 4.410
- C-N: N=[C]CCC(=O)O + [NH2] (amino radical) | 4.251
- N-H: [N]=C(N)CCC(=O)O + [H] (hydrogen atom) | 4.181
- C-C: [CH2]CC(=N)N + O=[C]O | 4.113
- C-H: N=C(N)C[CH]C(=O)O + [H] (hydrogen atom) | 4.095
- C-H: N=C(N)[CH]CC(=O)O + [H] (hydrogen atom) | 4.007
- C-C: N=[C]N + [CH2]CC(=O)O | 3.970
- C-C: [CH2]C(=N)N + [CH2]C(=O)O | 3.523

CCN1CC(F)CC1=O:

- C-F: CCN1C[CH]CC1=O + [F] (fluorine atom) | 4.868
- C-H: [CH2]CN1CC(F)CC1=O + [H] (hydrogen atom) | 4.418
- C-H: CCN1C[C](F)CC1=O + [H] (hydrogen atom) | 4.337
- C-H: CCN1CC(F)[CH]C1=O + [H] (hydrogen atom) | 4.239
- C-N: [CH2]C (ethyl radical) + O=C1CC(F)C[N]1 | 4.122
- C-H: C[CH]N1CC(F)CC1=O + [H] (hydrogen atom) | 4.023
- C-H: CCN1[CH]C(F)CC1=O + [H] (hydrogen atom) | 3.952
- C-C: [CH3] (methyl radical) + [CH2]N1CC(F)CC1=O | 3.594

N#CC(Br)CC1CC1:

- C-C: [C]#N + Br[CH]CC1CC1 | 4.982
- C-H: N#CC(Br)CC1[CH]C1 + [H] (hydrogen atom) | 4.728
- C-H: N#CC(Br)C[C]1CC1 + [H] (hydrogen atom) | 4.636
- C-C: [CH2]C(Br)C#N + [CH]1CC1 | 4.282
- C-H: N#CC(Br)[CH]C1CC1 + [H] (hydrogen atom) | 4.092
- C-H: N#C[C](Br)CC1CC1 + [H] (hydrogen atom) | 3.906
- C-C: N#C[CH]Br + [CH2]C1CC1 | 3.487
- C-Br: N#C[CH]CC1CC1 + [Br] (bromine atom) | 2.561